Enthalpies of homolysis, computed (isolated molecules, 298.15 K, machine-learned potential, ±0.5 kcal/mol):

COC1CCC(C(C)=O)C1:

| bond | radicals formed | enthalpy of homolysis (kcal/mol) |
| --- | --- | --- |
| C-C | COC1C[CH]CC1 + C[C]=O (acetyl radical) | 81.3 |
| C-O | [CH3] (methyl radical) + CC(=O)C1CCC([O])C1 | 83.1 |
| C-C | COC1CCC([C]=O)C1 + [CH3] (methyl radical) | 84.1 |
| C-O | C[O] (methoxy radical) + CC(=O)C1C[CH]CC1 | 85.2 |
| C-H | COC1CC[C](C(C)=O)C1 + [H] (hydrogen atom) | 87.0 |
| C-H | CO[C]1CCC(C(C)=O)C1 + [H] (hydrogen atom) | 95.1 |
| C-H | [CH2]OC1CCC(C(C)=O)C1 + [H] (hydrogen atom) | 95.5 |
| C-H | [CH2]C(=O)C1CCC(OC)C1 + [H] (hydrogen atom) | 96.2 |
| C-H | COC1C[CH]C(C(C)=O)C1 + [H] (hydrogen atom) | 96.3 |
| C-H | COC1[CH]CC(C(C)=O)C1 + [H] (hydrogen atom) | 97.7 |
| C-H | COC1[CH]C(C(C)=O)CC1 + [H] (hydrogen atom) | 98.3 |

CC(=O)Oc1ccc(N)cc1:

| bond | radicals formed | enthalpy of homolysis (kcal/mol) |
| --- | --- | --- |
| C-O | C[C]=O (acetyl radical) + Nc1ccc([O])cc1 | 70.2 |
| N-H | CC(=O)Oc1ccc([NH])cc1 + [H] (hydrogen atom) | 90.1 |
| C-C | [CH3] (methyl radical) + Nc1ccc(O[C]=O)cc1 | 93.3 |
| C-H | [CH2]C(=O)Oc1ccc(N)cc1 + [H] (hydrogen atom) | 98.5 |
| C-O | CC([O])=O + Nc1cc[c]cc1 | 100.3 |
| C-N | CC(=O)Oc1cc[c]cc1 + [NH2] (amino radical) | 104.1 |
| C-H | CC(=O)Oc1c[c]c(N)cc1 + [H] (hydrogen atom) | 113.5 |
| C-H | CC(=O)Oc1[c]cc(N)cc1 + [H] (hydrogen atom) | 113.8 |

C#CCC1C=CC(c2cccs2)C=C1:

| bond | radicals formed | enthalpy of homolysis (kcal/mol) |
| --- | --- | --- |
| C-C | C#C[CH2] + [CH]1C=CC(c2cccs2)C=C1 | 54.9 |
| C-H | C#CCC1C=C[C](c2cccs2)C=C1 + [H] (hydrogen atom) | 67.7 |
| C-H | C#CC[C]1C=CC(c2cccs2)C=C1 + [H] (hydrogen atom) | 76.7 |
| C-C | C#CCC1C=C[CH]C=C1 + [c]1cccs1 | 83.6 |
| C-H | C#C[CH]C1C=CC(c2cccs2)C=C1 + [H] (hydrogen atom) | 89.8 |
| C-H | C#CCC1[C]=CC(c2cccs2)C=C1 + [H] (hydrogen atom) | 110.0 |
| C-H | C#CCC1C=[C]C(c2cccs2)C=C1 + [H] (hydrogen atom) | 110.7 |
| C-H | C#CCC1C=CC(c2c[c]cs2)C=C1 + [H] (hydrogen atom) | 115.2 |
| C-H | C#CCC1C=CC(c2[c]ccs2)C=C1 + [H] (hydrogen atom) | 115.4 |
| C-H | C#CCC1C=CC(c2cc[c]s2)C=C1 + [H] (hydrogen atom) | 117.4 |
| C-C | [C]#C + [CH2]C1C=CC(c2cccs2)C=C1 | 126.2 |
| C-H | [C]#CCC1C=CC(c2cccs2)C=C1 + [H] (hydrogen atom) | 133.2 |

CCOCC(C)(C)C:

| bond | radicals formed | enthalpy of homolysis (kcal/mol) |
| --- | --- | --- |
| C-C | [CH2]OCC + C[C](C)C (tert-butyl radical) | 84.6 |
| C-O | [CH2]C (ethyl radical) + CC(C)(C)C[O] | 85.3 |
| C-O | CC[O] + [CH2]C(C)(C)C | 87.2 |
| C-C | [CH3] (methyl radical) + [CH2]OCC(C)(C)C | 87.3 |
| C-C | CCOC[C](C)C + [CH3] (methyl radical) | 88.7 |
| C-H | C[CH]OCC(C)(C)C + [H] (hydrogen atom) | 95.0 |
| C-H | CCO[CH]C(C)(C)C + [H] (hydrogen atom) | 95.9 |
| C-H | [CH2]C(C)(C)COCC + [H] (hydrogen atom) | 102.5 |
| C-H | [CH2]COCC(C)(C)C + [H] (hydrogen atom) | 102.5 |

CC(=O)OC1CCSCSC1:

| bond | radicals formed | enthalpy of homolysis (kcal/mol) |
| --- | --- | --- |
| C-O | CC([O])=O + [CH]1CCSCSC1 | 86.5 |
| C-H | CC(=O)OC1CCS[CH]SC1 + [H] (hydrogen atom) | 86.9 |
| C-H | CC(=O)OC1C[CH]SCSC1 + [H] (hydrogen atom) | 91.8 |
| C-H | CC(=O)OC1[CH]SCSCC1 + [H] (hydrogen atom) | 93.8 |
| C-C | [CH3] (methyl radical) + O=[C]OC1CCSCSC1 | 94.1 |
| C-H | CC(=O)OC1[CH]CSCSC1 + [H] (hydrogen atom) | 96.8 |
| C-H | CC(=O)O[C]1CCSCSC1 + [H] (hydrogen atom) | 97.2 |
| C-H | [CH2]C(=O)OC1CCSCSC1 + [H] (hydrogen atom) | 98.6 |
| C-O | C[C]=O (acetyl radical) + [O]C1CCSCSC1 | 100.3 |

O=[N+]([O-])c1nc2ccc(C3CC3)cc2[nH]1:

| bond | radicals formed | enthalpy of homolysis (kcal/mol) |
| --- | --- | --- |
| C-N | O=[N+][O-] + [c]1nc2ccc(C3CC3)cc2[nH]1 | 72.4 |
| C-H | O=[N+]([O-])c1nc2ccc([C]3CC3)cc2[nH]1 + [H] (hydrogen atom) | 96.6 |
| N-H | O=[N+]([O-])C1=Nc2ccc(C3CC3)cc2[N]1 + [H] (hydrogen atom) | 99.7 |
| C-H | O=[N+]([O-])c1nc2ccc(C3[CH]C3)cc2[nH]1 + [H] (hydrogen atom) | 108.3 |
| C-H | O=[N+]([O-])c1nc2c[c]c(C3CC3)cc2[nH]1 + [H] (hydrogen atom) | 112.6 |
| C-C | O=[N+]([O-])c1nc2cc[c]cc2[nH]1 + [CH]1CC1 | 113.4 |
| C-H | O=[N+]([O-])c1nc2ccc(C3CC3)[c]c2[nH]1 + [H] (hydrogen atom) | 114.1 |
| C-H | O=[N+]([O-])c1nc2[c]cc(C3CC3)cc2[nH]1 + [H] (hydrogen atom) | 115.0 |

OCCC(O)CC(F)(F)F:

| bond | radicals formed | enthalpy of homolysis (kcal/mol) |
| --- | --- | --- |
| C-C | O[CH]CCO + [CH2]C(F)(F)F | 88.1 |
| C-C | [CH2]CO + O[CH]CC(F)(F)F | 88.6 |
| C-C | [CH2]O + [CH2]C(O)CC(F)(F)F | 89.8 |
| C-H | OCC[C](O)CC(F)(F)F + [H] (hydrogen atom) | 92.8 |
| C-O | [OH] (hydroxyl radical) + [CH2]CC(O)CC(F)(F)F | 95.8 |
| C-H | O[CH]CC(O)CC(F)(F)F + [H] (hydrogen atom) | 95.9 |
| C-O | OCC[CH]CC(F)(F)F + [OH] (hydroxyl radical) | 96.8 |
| C-H | OC[CH]C(O)CC(F)(F)F + [H] (hydrogen atom) | 101.5 |
| C-C | [CH2]C(O)CCO + F[C](F)F | 101.8 |
| C-H | OCCC(O)[CH]C(F)(F)F + [H] (hydrogen atom) | 103.1 |
| O-H | [O]CCC(O)CC(F)(F)F + [H] (hydrogen atom) | 105.9 |
| O-H | [O]C(CCO)CC(F)(F)F + [H] (hydrogen atom) | 108.2 |
| C-F | OCCC(O)C[C](F)F + [F] (fluorine atom) | 128.0 |

CC(Br)Cc1ccccc1:

| bond | radicals formed | enthalpy of homolysis (kcal/mol) |
| --- | --- | --- |
| C-Br | C[CH]Cc1ccccc1 + [Br] (bromine atom) | 71.9 |
| C-C | C[CH]Br + [CH2]c1ccccc1 (benzyl radical) | 77.4 |
| C-H | CC(Br)[CH]c1ccccc1 + [H] (hydrogen atom) | 87.2 |
| C-C | [CH3] (methyl radical) + Br[CH]Cc1ccccc1 | 90.2 |
| C-H | C[C](Br)Cc1ccccc1 + [H] (hydrogen atom) | 97.4 |
| C-H | [CH2]C(Br)Cc1ccccc1 + [H] (hydrogen atom) | 100.1 |
| C-C | [CH2]C(C)Br + [c]1ccccc1 (phenyl radical) | 101.0 |
| C-H | CC(Br)Cc1[c]cccc1 + [H] (hydrogen atom) | 112.6 |
| C-H | CC(Br)Cc1c[c]ccc1 + [H] (hydrogen atom) | 112.7 |
| C-H | CC(Br)Cc1cc[c]cc1 + [H] (hydrogen atom) | 113.0 |